# Electron affinities of radicals (calculated, gas phase, 298.15 K, machine-learned potential, ±2 kJ/mol)

radical: anion; electron affinity (kJ/mol)
[NH]c1cc2ccc(O)cc2o1: [NH-]c1cc2ccc(O)cc2o1; 164
Nc1cc2ccc([O])cc2o1: Nc1cc2ccc([O-])cc2o1; 185
Cc1ccc(C([NH])=O)o1: Cc1ccc(C([NH-])=O)o1; 283
CC[N]c1cccc(CO)c1: CC[N-]c1cccc(CO)c1; 179
CCNc1cccc(C[O])c1: CCNc1cccc(C[O-])c1; 201
CCCOc1cccc(C[O])c1: CCCOc1cccc(C[O-])c1; 213
[CH2]C(=O)CNC(=O)c1cccc(C(C)=O)c1: [CH2-]C(=O)CNC(=O)c1cccc(C(C)=O)c1; 253
CC(=O)[CH]NC(=O)c1cccc(C(C)=O)c1: CC(=O)[CH-]NC(=O)c1cccc(C(C)=O)c1; 208
CC(=O)C[N]C(=O)c1cccc(C(C)=O)c1: CC(=O)C[N-]C(=O)c1cccc(C(C)=O)c1; 343
[CH2]C(=O)c1cccc(C(=O)NCC(C)=O)c1: [CH2-]C(=O)c1cccc(C(=O)NCC(C)=O)c1; 225